Effects of one substituent (calculated, isolated molecules, 298.15 K, machine-learned potential, ±2 kJ/mol)

Bond dissociation enthalpy:

substituent,molecule,product,bond dissociation enthalpy (kJ/mol)
methyl,Cc1cccc(C(=O)CC(N)=O)c1,Cc1[c]c(C(=O)CC(N)=O)ccc1 + [H],468
hydroxymethyl,NC(=O)CC(=O)c1cccc(CO)c1,NC(=O)CC(=O)c1[c]c(CO)ccc1 + [H],469
vinyl,C=Cc1cccc(C(=O)CC(N)=O)c1,C=Cc1[c]c(C(=O)CC(N)=O)ccc1 + [H],470
methoxycarbonyl,COC(=O)c1cccc(C(=O)CC(N)=O)c1,COC(=O)c1[c]c(C(=O)CC(N)=O)ccc1 + [H],472
nitro,NC(=O)CC(=O)c1cccc([N+](=O)[O-])c1,NC(=O)CC(=O)c1[c]c([N+](=O)[O-])ccc1 + [H],482

substituent,molecule,product,bond dissociation enthalpy (kJ/mol)
dimethylamino,CC(C)c1cccc(N(C)C)n1,CC(C)c1cc[c]c(N(C)C)n1 + [H],466
amino,CC(C)c1cccc(N)n1,CC(C)c1cc[c]c(N)n1 + [H],474
cyclopropyl,CC(C)c1cccc(C2CC2)n1,CC(C)c1cc[c]c(C2CC2)n1 + [H],474
fluoro,CC(C)c1cccc(F)n1,CC(C)c1cc[c]c(F)n1 + [H],482
methylsulfonyl,CC(C)c1cccc(S(C)(=O)=O)n1,CC(C)c1cc[c]c(S(C)(=O)=O)n1 + [H],486

Exchange of bromine for amino with N:

substituent,molecule,product,reaction enthalpy (kJ/mol)
cyano,CCC(Br)CC#N,CCC(N)CC#N + Br,13
2-thienyl,CCC(Br)Cc1cccs1,CCC(N)Cc1cccs1 + Br,17
4-methylphenyl,CCC(Br)Cc1ccc(C)cc1,CCC(N)Cc1ccc(C)cc1 + Br,21
phenyl,CCC(Br)Cc1ccccc1,CCC(N)Cc1ccccc1 + Br,22
cyclopropyl,CCC(Br)CC1CC1,CCC(N)CC1CC1 + Br,26